## Computed geometry (gas phase, Å, at the energy minimum)

### N#C[C@@]12CCC[C@@H]1SCN2CCC[C@H]1CCC[C@H]1OC(F)(F)F, C16H23F3N2OS

46
N#C[C@@]12CCC[C@@H]1SCN2CCC[C@H]1CCC[C@H]1OC(F)(F)F
H -0.75 0.57 -1.42
C 2.26 -1.22 1.06
C -0.95 -1.56 -1.19
C -2.97 1.75 1.81
H -1.19 3.49 0.42
H -3.96 -0.48 -0.02
C 0.07 -1.88 -0.10
S -3.48 0.08 2.29
H 1.60 -0.34 -2.12
O 2.50 -2.14 -1.64
H 4.42 -0.93 0.87
H -1.76 -2.28 -1.14
F 1.57 -2.20 -3.66
H 1.88 -1.00 2.06
H 4.20 -0.23 -1.40
H -0.50 -1.69 -2.18
C -2.25 1.62 0.42
H -2.83 -1.63 0.76
H -0.23 1.17 2.16
F 3.60 -1.54 -3.48
H -3.85 2.38 1.72
C -3.10 -0.57 0.66
C 3.50 -0.38 0.70
C 1.24 -0.90 -0.03
C 2.69 -2.36 -2.94
N -3.79 2.51 -1.52
H -2.14 3.43 2.88
H -1.96 1.90 3.74
H -0.20 2.14 -0.13
F 3.11 -3.60 -3.10
C -1.93 2.37 2.76
C 3.33 -0.01 -0.79
H 2.50 -2.28 1.03
H 0.85 0.10 0.16
C -0.96 2.44 0.59
H -0.42 -1.87 0.87
C -3.12 2.14 -0.66
N -1.95 0.20 0.22
H 3.12 1.06 -0.91
H 0.46 -2.88 -0.26
H -2.33 -0.04 -1.85
H 0.18 2.87 2.40
C -0.59 2.19 2.04
H 3.54 0.53 1.31
C 2.11 -0.79 -1.27
C -1.51 -0.15 -1.13

Rotational constants (GHz): 0.450, 0.125, 0.117

### N#C[C@@]12CCCN[C@H]1CO2, C7H10N2O

20
N#C[C@@]12CCCN[C@H]1CO2
C -1.12 0.54 -1.42
O -0.79 2.14 0.29
H 1.34 -0.32 -1.45
H -2.36 -0.53 0.76
C -0.73 0.73 -0.01
C -0.52 -1.64 0.32
N 1.53 -0.27 -0.46
C 0.60 2.27 -0.17
H 0.62 2.52 -1.24
H 0.95 0.73 1.22
H 1.45 -1.49 1.21
H -0.73 -2.48 0.97
C 0.78 0.78 0.14
H 1.42 -2.36 -0.31
N -1.38 0.37 -2.54
H -1.03 -0.18 1.88
H -0.92 -1.90 -0.66
H 1.16 3.00 0.41
C 1.02 -1.49 0.21
C -1.28 -0.39 0.84

Rotational constants (GHz): 1.854, 1.418, 1.223

### N#C[C@@]12CCNC[C@@H]1CCN2C(F)(F)F, C9H12F3N3

27
N#C[C@@]12CCNC[C@@H]1CCN2C(F)(F)F
H 2.54 0.21 -1.20
F -2.65 -2.77 0.27
C -1.40 -2.37 0.07
H 1.04 2.10 -1.52
H -1.71 1.96 1.24
N 1.87 1.52 0.36
C 0.02 -0.55 -2.04
C 2.29 0.20 -0.13
H -2.97 -0.01 0.83
C 1.16 -0.78 0.13
F -0.70 -2.84 1.14
H -1.85 -0.75 1.97
C -0.13 -0.35 -0.59
H 2.65 2.16 0.33
H 0.52 3.04 -0.11
H -1.19 1.45 -1.06
C -1.92 -0.20 1.03
H 0.96 -0.82 1.20
C -1.10 1.09 1.06
H 3.17 -0.11 0.42
N 0.20 -0.65 -3.18
F -0.90 -2.99 -1.00
C 0.78 2.03 -0.45
H 1.44 -1.79 -0.20
N -1.36 -0.98 -0.09
H -0.33 1.05 1.83
C -0.45 1.14 -0.32

Rotational constants (GHz): 1.008, 0.510, 0.452